**Computed conformers of COC(=O)/C=C(\O)Cc1ccc(OC)cc1 (gas phase, atoms numbered as in the SMILES, hydrogens last, ±0.1 kcal/mol)**

conformer: shape | energy above the lowest (kcal/mol)
1: C1-O2-C3-O4 0°; O2-C3-C5-C6 -180°; C5-C6-O7-H21 0°; C5-C6-C8-C9 1°; C6-C8-C9-C10 88°; hydrogen bond O7-H···O4 1.72 Å | 0.00
2: C1-O2-C3-O4 1°; O2-C3-C5-C6 180°; C5-C6-O7-H21 0°; C5-C6-C8-C9 1°; C6-C8-C9-C10 -97°; hydrogen bond O7-H···O4 1.72 Å | 0.03
3: C1-O2-C3-O4 0°; O2-C3-C5-C6 -180°; C5-C6-O7-H21 1°; C5-C6-C8-C9 -109°; C6-C8-C9-C10 -89°; hydrogen bond O7-H···O4 1.72 Å | 0.71
4: C1-O2-C3-O4 0°; O2-C3-C5-C6 -179°; C5-C6-O7-H21 1°; C5-C6-C8-C9 -106°; C6-C8-C9-C10 -76°; hydrogen bond O7-H···O4 1.72 Å | 0.77